## Calculated conformers (isolated molecules, atoms numbered as in the SMILES, hydrogens last, ±0.1 kcal/mol)

### CC(C)CSCF

| conformer | shape | ΔE (kcal/mol) |
| --- | --- | --- |
| 1 | C1-C2-C4-S5 -62°; C2-C4-S5-C6 -73°; C4-S5-C6-F7 79° | 0.00 |
| 2 | C1-C2-C4-S5 -63°; C2-C4-S5-C6 -174°; C4-S5-C6-F7 -71° | 0.70 |
| 3 | C1-C2-C4-S5 -62°; C2-C4-S5-C6 -99°; C4-S5-C6-F7 -72° | 1.00 |
| 4 | C1-C2-C4-S5 67°; C2-C4-S5-C6 -109°; C4-S5-C6-F7 77° | 1.06 |
| 5 | C1-C2-C4-S5 61°; C2-C4-S5-C6 175°; C4-S5-C6-F7 71° | 1.20 |

18
CC(C)CSCF conformer 1, 0.00 kcal/mol
C -1.172 1.378 -0.328
C -0.639 -0.044 -0.223
C -1.785 -1.045 -0.134
C 0.262 -0.219 0.997
S 1.768 0.785 1.024
C 2.738 -0.063 -0.200
F 2.385 0.262 -1.502
H -1.778 1.621 0.548
H -1.801 1.486 -1.211
H -0.362 2.102 -0.394
H -0.049 -0.263 -1.116
H -2.442 -0.960 -1.000
H -1.419 -2.071 -0.087
H -2.386 -0.861 0.759
H 0.560 -1.263 1.111
H -0.280 0.064 1.902
H 2.625 -1.140 -0.091
H 3.775 0.230 -0.054

18
CC(C)CSCF conformer 2, 0.70 kcal/mol
C -1.644 0.846 0.742
C -0.202 1.026 0.283
C -0.121 2.070 -0.826
C 0.401 -0.282 -0.218
S 0.476 -1.522 1.102
C 1.359 -2.793 0.229
F 0.589 -3.396 -0.752
H -2.254 0.455 -0.074
H -2.068 1.801 1.053
H -1.722 0.152 1.578
H 0.397 1.370 1.130
H -0.514 3.027 -0.485
H 0.907 2.222 -1.155
H -0.710 1.755 -1.689
H 1.418 -0.114 -0.576
H -0.197 -0.681 -1.038
H 1.642 -3.552 0.956
H 2.241 -2.384 -0.259

18
CC(C)CSCF conformer 3, 1.00 kcal/mol
C -0.405 -0.657 1.988
C -0.857 -0.477 0.545
C -1.168 0.984 0.253
C 0.158 -1.066 -0.434
S 1.809 -0.307 -0.397
C 1.690 0.793 -1.791
F 1.707 0.116 -3.001
H -1.159 -0.281 2.678
H 0.520 -0.107 2.169
H -0.226 -1.707 2.220
H -1.774 -1.057 0.400
H -1.519 1.122 -0.771
H -0.281 1.601 0.402
H -1.943 1.351 0.926
H -0.197 -1.007 -1.463
H 0.317 -2.121 -0.210
H 2.557 1.449 -1.754
H 0.771 1.372 -1.759

18
CC(C)CSCF conformer 4, 1.06 kcal/mol
C -0.249 -0.917 1.209
C -0.999 0.085 0.345
C -1.507 1.253 1.184
C -0.136 0.626 -0.792
S 0.314 -0.609 -2.046
C 2.052 -0.830 -1.743
F 2.329 -1.610 -0.630
H -0.896 -1.298 1.998
H 0.614 -0.442 1.680
H 0.114 -1.758 0.623
H -1.859 -0.418 -0.106
H -2.069 1.965 0.580
H -0.671 1.785 1.642
H -2.155 0.900 1.985
H 0.788 1.057 -0.399
H -0.671 1.415 -1.319
H 2.539 0.131 -1.595
H 2.460 -1.335 -2.616

### CC(C)CSCN(C)C

| conformer | shape | ΔE (kcal/mol) |
| --- | --- | --- |
| 1 | C1-C2-C4-S5 171°; C2-C4-S5-C6 -79°; C4-S5-C6-N7 -99°; S5-C6-N7-C8 -64° | 0.00 |
| 2 | C1-C2-C4-S5 -59°; C2-C4-S5-C6 -62°; C4-S5-C6-N7 -56°; S5-C6-N7-C8 168° | 0.13 |
| 3 | C1-C2-C4-S5 -64°; C2-C4-S5-C6 -90°; C4-S5-C6-N7 65°; S5-C6-N7-C8 67° | 0.35 |
| 4 | C1-C2-C4-S5 64°; C2-C4-S5-C6 -96°; C4-S5-C6-N7 -99°; S5-C6-N7-C8 63° | 0.48 |
| 5 | C1-C2-C4-S5 62°; C2-C4-S5-C6 175°; C4-S5-C6-N7 -98°; S5-C6-N7-C8 -65° | 0.53 |

### CC(C)CSCS(C)(=O)=O

| conformer | shape | ΔE (kcal/mol) |
| --- | --- | --- |
| 1 | C1-C2-C4-S5 -172°; C2-C4-S5-C6 177°; C4-S5-C6-S7 79°; S5-C6-S7-C8 61° | 0.00 |
| 2 | C1-C2-C4-S5 -63°; C2-C4-S5-C6 95°; C4-S5-C6-S7 77°; S5-C6-S7-C8 59° | 0.06 |
| 3 | C1-C2-C4-S5 64°; C2-C4-S5-C6 114°; C4-S5-C6-S7 -71°; S5-C6-S7-C8 -57° | 0.12 |
| 4 | C1-C2-C4-S5 58°; C2-C4-S5-C6 156°; C4-S5-C6-S7 -80°; S5-C6-S7-C8 -59° | 0.46 |
| 5 | C1-C2-C4-S5 -66°; C2-C4-S5-C6 -104°; C4-S5-C6-S7 67°; S5-C6-S7-C8 169° | 2.40 |

### CC(C)CSCc1ccc(C(F)(F)F)cc1

| conformer | shape | ΔE (kcal/mol) |
| --- | --- | --- |
| 1 | C1-C2-C4-S5 -173°; C2-C4-S5-C6 67°; C4-S5-C6-C7 55°; S5-C6-C7-C8 64°; C9-C10-C11-F12 154° | 0.00 |
| 2 | C1-C2-C4-S5 -173°; C2-C4-S5-C6 93°; C4-S5-C6-C7 -60°; S5-C6-C7-C8 109°; C9-C10-C11-F12 10° | 0.40 |
| 3 | C1-C2-C4-S5 -64°; C2-C4-S5-C6 -91°; C4-S5-C6-C7 61°; S5-C6-C7-C8 66°; C9-C10-C11-F12 -107° | 0.50 |
| 4 | C1-C2-C4-S5 -65°; C2-C4-S5-C6 -175°; C4-S5-C6-C7 -65°; S5-C6-C7-C8 -69°; C9-C10-C11-F12 -89° | 0.94 |
| 5 | C1-C2-C4-S5 65°; C2-C4-S5-C6 95°; C4-S5-C6-C7 60°; S5-C6-C7-C8 -115°; C9-C10-C11-F12 30° | 1.26 |

### CC(C)CSCc1ccco1

| conformer | shape | ΔE (kcal/mol) |
| --- | --- | --- |
| 1 | C1-C2-C4-S5 -173°; C2-C4-S5-C6 67°; C4-S5-C6-C7 55°; S5-C6-C7-C8 -106° | 0.00 |
| 2 | C1-C2-C4-S5 170°; C2-C4-S5-C6 -92°; C4-S5-C6-C7 55°; S5-C6-C7-C8 -109° | 0.00 |
| 3 | C1-C2-C4-S5 172°; C2-C4-S5-C6 -90°; C4-S5-C6-C7 56°; S5-C6-C7-C8 83° | 0.22 |
| 4 | C1-C2-C4-S5 -64°; C2-C4-S5-C6 -174°; C4-S5-C6-C7 63°; S5-C6-C7-C8 -107° | 0.90 |
| 5 | C1-C2-C4-S5 67°; C2-C4-S5-C6 -173°; C4-S5-C6-C7 68°; S5-C6-C7-C8 -105° | 0.91 |

### CC(C)CSCc1ccncc1

| conformer | shape | ΔE (kcal/mol) |
| --- | --- | --- |
| 1 | C1-C2-C4-S5 172°; C2-C4-S5-C6 -67°; C4-S5-C6-C7 -55°; S5-C6-C7-C8 -65° | 0.00 |
| 2 | C1-C2-C4-S5 -65°; C2-C4-S5-C6 -93°; C4-S5-C6-C7 61°; S5-C6-C7-C8 -110° | 0.55 |
| 3 | C1-C2-C4-S5 65°; C2-C4-S5-C6 176°; C4-S5-C6-C7 63°; S5-C6-C7-C8 -112° | 0.91 |
| 4 | C1-C2-C4-S5 67°; C2-C4-S5-C6 180°; C4-S5-C6-C7 -61°; S5-C6-C7-C8 -67° | 0.98 |
| 5 | C1-C2-C4-S5 176°; C2-C4-S5-C6 95°; C4-S5-C6-C7 59°; S5-C6-C7-C8 -114° | 1.09 |